Calculated bonds broken and formed (isolated molecules, 298.15 K, bond dissociation enthalpies in kJ/mol, ±3 kJ/mol):

CNc1ncc2c(n1)CCCCO2 + ClCl → CNc1nc(Cl)c2c(n1)CCCCO2 + Cl: ΔH -128.6 kJ/mol
  broken: C-H in CNc1ncc2c(n1)CCCCO2 448.9, Cl-Cl in ClCl 242.0
  formed: C-Cl in CNc1nc(Cl)c2c(n1)CCCCO2 388.4, H-Cl in Cl 431.1

COC(C)=NCCl + S → CC(S)=NCCl + CO: ΔH 29.8 kJ/mol
  broken: C-O in COC(C)=NCCl 412.2, S-H in S 380.5
  formed: C-S in CC(S)=NCCl 324.8, O-H in CO 438.1

Cc1ccc(-c2cccc(CCF)c2)cc1 + Cl → FCCCl + Cc1ccc(-c2ccccc2)cc1: ΔH 42.1 kJ/mol
  broken: C-C in Cc1ccc(-c2cccc(CCF)c2)cc1 433.9, Cl-H in Cl 431.1
  formed: C-Cl in FCCCl 352.2, C-H in Cc1ccc(-c2ccccc2)cc1 470.7